**Isomers (computed, gas phase, 298.15 K)**

**C16H17FN2O3 (±4 kJ/mol)**

isomer	relative enthalpy (kJ/mol)
CC(=O)Nc1ccc([C@@H](O)CCc2ccccn2)c(F)c1O	0
COc1ncc(Cc2ccc(C)c(OC)c2)c(C(=O)CF)n1	123
C=C[C@@H]1Cc2nc(O[C@]3(C)Cc4conc4C[C@H]3F)oc2C1	299

**C13H17NO (±1 kJ/mol)**

isomer	relative enthalpy (kJ/mol)
CC(=O)[C@@H]1CC[C@H](c2ccc(N)cc2)C1	0
CC(=O)[C@@H]1CC[C@@H](c2ccc(N)cc2)C1	2

**C16H16F3N3O2 (±4 kJ/mol)**

isomer	relative enthalpy (kJ/mol)
O=C(N[C@@H]1CCCC[C@@H]1OC(F)(F)F)c1cccc2cncnc12	0
CCc1[nH]cc(/N=C/c2ccc(F)cn2)c1O[C@@H](C=O)CC(F)F	292

**C12H14NO2P (±3 kJ/mol)**

isomer	relative enthalpy (kJ/mol)
CP(C)[C@@H]1C(=O)NC(=O)[C@H]1c1ccccc1	0
COC(=O)c1ccc2cc[nH]c2c1P(C)C	75
CP(C)COC(=O)Cc1ccc(C#N)cc1	102
CP(C)CC=C=Cc1ccc([N+](=O)[O-])cc1	498
CP(C)[C@@H]1[C@@H]2[C@@H](c3ccc([N+](=O)[O-])cc3)[C@@H]21	562